**Reaction enthalpies from bond strengths (computed, isolated molecules, 298.15 K, bond dissociation enthalpies in kcal/mol, from a machine-learned potential, ±0.5 kcal/mol)**

C=CC1CC(=O)N(N)C1 + OO → NN1CC(O)CC1=O + C=CO; broken C-C in C=CC1CC(=O)N(N)C1 99.1, O-O in OO 50.1; formed C-O in NN1CC(O)CC1=O 93.8, C-O in C=CO 109.7; ΔH 149.2 - 203.5 = -54.3 kcal/mol

C=CN1CC(C#N)CC1=O + CCl → CC#N + C=CN1CC(Cl)CC1=O; broken C-C in C=CN1CC(C#N)CC1=O 115.7, C-Cl in CCl 83.6; formed C-C in CC#N 122.3, C-Cl in C=CN1CC(Cl)CC1=O 81.6; ΔH 199.3 - 203.9 = -4.6 kcal/mol

C=CN1CC(C(F)(F)F)CC1=O + ClCl → C=CCl + O=C1CC(C(F)(F)F)CN1Cl; broken C-N in C=CN1CC(C(F)(F)F)CC1=O 110.6, Cl-Cl in ClCl 57.8; formed C-Cl in C=CCl 94.6, N-Cl in O=C1CC(C(F)(F)F)CN1Cl 63.3; ΔH 168.4 - 157.9 = 10.5 kcal/mol